Conformers (computed, isolated molecules, atoms numbered as in the SMILES, hydrogens last, ±0.1 kcal/mol):

CCOC(=O)c1cccc(C)c1:

conformer	shape	relative energy (kcal/mol)
1	C1-C2-O3-C4 180°; C2-O3-C4-O5 0°; O3-C4-C6-C7 0°	0.00
2	C1-C2-O3-C4 -180°; C2-O3-C4-O5 0°; O3-C4-C6-C7 180°	0.07
3	C1-C2-O3-C4 -178°; C2-O3-C4-O5 0°; O3-C4-C6-C7 -177°	0.09
4	C1-C2-O3-C4 84°; C2-O3-C4-O5 1°; O3-C4-C6-C7 5°	0.14

CCOC(=O)c1cccc(C2CC2)c1:

conformer	shape	relative energy (kcal/mol)
1	C1-C2-O3-C4 83°; C2-O3-C4-O5 1°; O3-C4-C6-C7 2°; C9-C10-C11-C12 -145°	0.00
2	C1-C2-O3-C4 -180°; C2-O3-C4-O5 0°; O3-C4-C6-C7 0°; C9-C10-C11-C12 -36°	0.08
3	C1-C2-O3-C4 -84°; C2-O3-C4-O5 -1°; O3-C4-C6-C7 178°; C9-C10-C11-C12 -145°	0.15
4	C1-C2-O3-C4 -83°; C2-O3-C4-O5 -1°; O3-C4-C6-C7 -2°; C9-C10-C11-C12 -35°	0.20
5	C1-C2-O3-C4 180°; C2-O3-C4-O5 0°; O3-C4-C6-C7 180°; C9-C10-C11-C12 -55°	1.08

CCOC(=O)c1cccc(C=O)c1:

conformer	shape	relative energy (kcal/mol)
1	C1-C2-O3-C4 -180°; C2-O3-C4-O5 0°; O3-C4-C6-C7 0°; C9-C10-C11-O12 0°	0.00
2	C1-C2-O3-C4 180°; C2-O3-C4-O5 0°; O3-C4-C6-C7 -179°; C9-C10-C11-O12 0°	0.02
3	C1-C2-O3-C4 -84°; C2-O3-C4-O5 -1°; O3-C4-C6-C7 -2°; C9-C10-C11-O12 0°	0.12
4	C1-C2-O3-C4 -83°; C2-O3-C4-O5 -1°; O3-C4-C6-C7 178°; C9-C10-C11-O12 0°	0.14
5	C1-C2-O3-C4 -180°; C2-O3-C4-O5 0°; O3-C4-C6-C7 -1°; C9-C10-C11-O12 180°	0.81

CCOC(=O)c1cccc(CN)c1:

conformer	shape	relative energy (kcal/mol)
1	C1-C2-O3-C4 -180°; C2-O3-C4-O5 0°; O3-C4-C6-C7 -1°; C9-C10-C11-N12 -42°; C10-C11-N12-H24 176°	0.00
2	C1-C2-O3-C4 -180°; C2-O3-C4-O5 0°; O3-C4-C6-C7 1°; C9-C10-C11-N12 91°; C10-C11-N12-H24 -57°	0.23
3	C1-C2-O3-C4 -180°; C2-O3-C4-O5 0°; O3-C4-C6-C7 -180°; C9-C10-C11-N12 92°; C10-C11-N12-H24 -58°	0.29
4	C1-C2-O3-C4 -83°; C2-O3-C4-O5 -1°; O3-C4-C6-C7 1°; C9-C10-C11-N12 92°; C10-C11-N12-H24 -57°	0.35
5	C1-C2-O3-C4 -84°; C2-O3-C4-O5 -1°; O3-C4-C6-C7 -3°; C9-C10-C11-N12 -90°; C10-C11-N12-H24 -59°	0.36

CCOC(=O)c1cccc(N(C)C)c1:

conformer	shape	relative energy (kcal/mol)
1	C1-C2-O3-C4 180°; C2-O3-C4-O5 -1°; O3-C4-C6-C7 -2°; C9-C10-N11-C12 -164°	0.00
2	C1-C2-O3-C4 -82°; C2-O3-C4-O5 0°; O3-C4-C6-C7 -2°; C9-C10-N11-C12 -163°	0.12
3	C1-C2-O3-C4 -180°; C2-O3-C4-O5 0°; O3-C4-C6-C7 -180°; C9-C10-N11-C12 18°	0.31
4	C1-C2-O3-C4 -82°; C2-O3-C4-O5 -1°; O3-C4-C6-C7 177°; C9-C10-N11-C12 -163°	0.43

CCOC(=O)c1cccc(OC(C)=O)c1:

conformer	shape	relative energy (kcal/mol)
1	C1-C2-O3-C4 -180°; C2-O3-C4-O5 1°; O3-C4-C6-C7 0°; C9-C10-O11-C12 62°; C10-O11-C12-C13 -179°	0.00
2	C1-C2-O3-C4 179°; C2-O3-C4-O5 1°; O3-C4-C6-C7 179°; C9-C10-O11-C12 -65°; C10-O11-C12-C13 179°	0.05
3	C1-C2-O3-C4 -83°; C2-O3-C4-O5 -1°; O3-C4-C6-C7 -2°; C9-C10-O11-C12 58°; C10-O11-C12-C13 178°	0.10
4	C1-C2-O3-C4 -180°; C2-O3-C4-O5 0°; O3-C4-C6-C7 -179°; C9-C10-O11-C12 -106°; C10-O11-C12-C13 -179°	0.13
5	C1-C2-O3-C4 -82°; C2-O3-C4-O5 -1°; O3-C4-C6-C7 177°; C9-C10-O11-C12 59°; C10-O11-C12-C13 179°	0.15